# Proton affinities of CCc1ccnc(S(C)(=O)=O)n1 (computed, isolated molecules, 298.15 K, machine-learned potential, ±0.5 kcal/mol)

ion formed	atom	proton affinity (kcal/mol)
CCc1ccnc(S(C)(=O)=O)[nH+]1	N	216.0
CCc1cc[nH+]c(S(C)(=O)=O)n1	N	215.1
CCc1ccnc(S(C)(=O)=[OH+])n1	O	203.1